## Conformers, computed (gas phase, atoms numbered as in the SMILES, hydrogens last, ±0.004 eV)

### C=C(C)/C=C\C=C\CO

conformer,shape,relative energy (eV)
1,C1-C2-C4-C5 -180°; C4-C5-C6-C7 180°; C6-C7-C8-O9 120°; C7-C8-O9-H21 -55°,0.000
2,C1-C2-C4-C5 179°; C4-C5-C6-C7 178°; C6-C7-C8-O9 -8°; C7-C8-O9-H21 -62°,0.015
3,C1-C2-C4-C5 -46°; C4-C5-C6-C7 176°; C6-C7-C8-O9 -118°; C7-C8-O9-H21 54°,0.017
4,C1-C2-C4-C5 -45°; C4-C5-C6-C7 176°; C6-C7-C8-O9 -4°; C7-C8-O9-H21 -60°,0.036
5,C1-C2-C4-C5 180°; C4-C5-C6-C7 179°; C6-C7-C8-O9 -127°; C7-C8-O9-H21 -172°,0.053

### C=C(C)/C=C/C=C/COC

conformer,shape,relative energy (eV)
1,C1-C2-C4-C5 -180°; C4-C5-C6-C7 -180°; C6-C7-C8-O9 122°; C7-C8-O9-C10 -70°,0.000
2,C1-C2-C4-C5 -180°; C4-C5-C6-C7 -180°; C6-C7-C8-O9 0°; C7-C8-O9-C10 -180°,0.008
3,C1-C2-C4-C5 -180°; C4-C5-C6-C7 -180°; C6-C7-C8-O9 -125°; C7-C8-O9-C10 -178°,0.016
4,C1-C2-C4-C5 180°; C4-C5-C6-C7 179°; C6-C7-C8-O9 11°; C7-C8-O9-C10 81°,0.031
5,C1-C2-C4-C5 179°; C4-C5-C6-C7 178°; C6-C7-C8-O9 -119°; C7-C8-O9-C10 -75°,0.067

### C=C(C)/C=C/C=C\COC

conformer,shape,relative energy (eV)
1,C1-C2-C4-C5 -180°; C4-C5-C6-C7 -179°; C6-C7-C8-O9 -120°; C7-C8-O9-C10 71°,0.000
2,C1-C2-C4-C5 179°; C4-C5-C6-C7 180°; C6-C7-C8-O9 -133°; C7-C8-O9-C10 -177°,0.017
3,C1-C2-C4-C5 -180°; C4-C5-C6-C7 -179°; C6-C7-C8-O9 32°; C7-C8-O9-C10 68°,0.028
4,C1-C2-C4-C5 -180°; C4-C5-C6-C7 180°; C6-C7-C8-O9 0°; C7-C8-O9-C10 -180°,0.047
5,C1-C2-C4-C5 -179°; C4-C5-C6-C7 -180°; C6-C7-C8-O9 132°; C7-C8-O9-C10 80°,0.076

### C=C(C)/C=C/C=C/S(C)(=O)=O

conformer,shape,relative energy (eV)
1,C1-C2-C4-C5 180°; C4-C5-C6-C7 180°; C6-C7-S8-C9 -113°,0.000
2,C1-C2-C4-C5 178°; C4-C5-C6-C7 -28°; C6-C7-S8-C9 114°,0.129
3,C1-C2-C4-C5 -33°; C4-C5-C6-C7 -180°; C6-C7-S8-C9 -111°,0.137
4,C1-C2-C4-C5 32°; C4-C5-C6-C7 179°; C6-C7-S8-C9 -113°,0.137